Isomers (computed, gas phase, 298.15 K)

C5H9NO2 (±0.8 kJ/mol)

| isomer | enthalpy above the lowest of these (kJ/mol) |
| --- | --- |
| N[C@@H]1C[C@H](C=O)CO1 | 0.0 |
| N[C@@H]1C[C@@H](C=O)CO1 | 3.2 |

C8H12F2N2Si (±2 kJ/mol)

| isomer | enthalpy above the lowest of these (kJ/mol) |
| --- | --- |
| C[Si](C)(C)c1ccnc(C(F)F)n1 | 0.0 |
| C[Si](C)(C)C(F)(F)c1ccncn1 | 7.9 |
| C[Si](C)(C)c1nc(CF)cnc1F | 16.3 |